Reaction thermochemistry, computed (isolated molecules, 298.15 K, ±0.6 kcal/mol):

reaction	type	ΔH (kcal/mol)
Nc1csc(F)n1 + chlorine, ClCl → Nc1nc(F)sc1Cl + hydrogen chloride, Cl	chlorination of the aromatic ring	-25.2
Nc1csc(F)n1 + nitric acid, O[N+](=O)[O-] → Nc1nc(F)sc1[N+](=O)[O-] + water, O	nitration of the aromatic ring with nitric acid	-31.9
Nc1csc(N)n1 + nitric acid, O[N+](=O)[O-] → Nc1nc(N)c([N+](=O)[O-])s1 + water, O	nitration of the aromatic ring with nitric acid	-35.3
Nc1csc(N)n1 + chlorine, ClCl → Nc1nc(N)c(Cl)s1 + hydrogen chloride, Cl	chlorination of the aromatic ring	-25.7
Nc1csc(O)n1 + nitric acid, O[N+](=O)[O-] → Nc1nc(O)sc1[N+](=O)[O-] + water, O	nitration of the aromatic ring with nitric acid	-33.7
Nc1csc(O)n1 + chlorine, ClCl → Nc1nc(O)sc1Cl + hydrogen chloride, Cl	chlorination of the aromatic ring	-25.6
Nc1csc(S)n1 + nitric acid, O[N+](=O)[O-] → Nc1nc(S)sc1[N+](=O)[O-] + water, O	nitration of the aromatic ring with nitric acid	-32.3
Nc1csc(S)n1 + chlorine, ClCl → Nc1nc(S)sc1Cl + hydrogen chloride, Cl	chlorination of the aromatic ring	-25.4
Nc1cscn1 + chlorine, ClCl → Nc1csc(Cl)n1 + hydrogen chloride, Cl	chlorination of the aromatic ring	-26.7
Nc1cscn1 + chlorine, ClCl → Nc1ncsc1Cl + hydrogen chloride, Cl	chlorination of the aromatic ring	-25.4
Nc1cscn1 + nitric acid, O[N+](=O)[O-] → Nc1csc([N+](=O)[O-])n1 + water, O	nitration of the aromatic ring with nitric acid	-24.1
Nc1cscn1 + nitric acid, O[N+](=O)[O-] → Nc1ncsc1[N+](=O)[O-] + water, O	nitration of the aromatic ring with nitric acid	-31.2
Nc1nc(Br)cs1 + chlorine, ClCl → Nc1nc(Br)c(Cl)s1 + hydrogen chloride, Cl	chlorination of the aromatic ring	-23.8
Nc1nc(Br)cs1 + nitric acid, O[N+](=O)[O-] → Nc1nc(Br)c([N+](=O)[O-])s1 + water, O	nitration of the aromatic ring with nitric acid	-22.9
Nc1nc(Br)cs1 + hydrogen chloride, Cl → Nc1nc(Cl)cs1 + hydrogen bromide, Br	exchange of bromine for chlorine	0.9
Nc1nc(C=O)cs1 + hydrogen, [H][H] → Nc1nc(CO)cs1	hydrogenation of the C=O bond	-16.1
Nc1nc(C=O)cs1 + methylamine, CN → CN=Cc1csc(N)n1 + water, O	imine formation with methylamine	-5.5
Nc1nc(C=O)cs1 + methanol, CO → COC(O)c1csc(N)n1	addition of methanol to the carbonyl group	-9.3
Nc1nc(C=O)cs1 + water, O → Nc1nc(C(O)O)cs1	hydration of the carbonyl group	-4.5
Nc1nc(C=O)cs1 + nitric acid, O[N+](=O)[O-] → Nc1nc(C=O)c([N+](=O)[O-])s1 + water, O	nitration of the aromatic ring with nitric acid	-20.0
Nc1nc(C=O)cs1 + hydroxylamine, NO → Nc1nc(C=NO)cs1 + water, O	oxime formation	-12.6
Nc1nc(C=O)cs1 + chlorine, ClCl → Nc1nc(C=O)c(Cl)s1 + hydrogen chloride, Cl	chlorination of the aromatic ring	-22.5
Nc1nc(C=O)cs1 + hydrogen cyanide, C#N → N#CC(O)c1csc(N)n1	addition of hydrogen cyanide to the carbonyl group	-11.0
Nc1nc(CO)cs1 + chlorine, ClCl → Nc1nc(C(O)Cl)cs1 + hydrogen chloride, Cl	chlorination of a saturated carbon	-33.2
Nc1nc(CO)cs1 + methane, C → methanol, CO + Cc1csc(N)n1	exchange of groups with methane	5.0
Nc1nc(CO)cs1 + nitric acid, O[N+](=O)[O-] → Nc1nc(CO)c([N+](=O)[O-])s1 + water, O	nitration of the aromatic ring with nitric acid	-26.6
Nc1nc(CO)cs1 + chlorine, ClCl → Nc1nc(CO)c(Cl)s1 + hydrogen chloride, Cl	chlorination of the aromatic ring	-24.5
Nc1nc(CO)cs1 → Nc1nc(C=O)cs1 + hydrogen, [H][H]	loss of hydrogen from the alcohol	16.1
Nc1nc(Cl)cs1 + chlorine, ClCl → Nc1nc(Cl)c(Cl)s1 + hydrogen chloride, Cl	chlorination of the aromatic ring	-23.7
Nc1nc(Cl)cs1 + nitric acid, O[N+](=O)[O-] → Nc1nc(Cl)c([N+](=O)[O-])s1 + water, O	nitration of the aromatic ring with nitric acid	-23.0
Nc1nc(F)cs1 + chlorine, ClCl → Nc1nc(F)c(Cl)s1 + hydrogen chloride, Cl	chlorination of the aromatic ring	-22.7
Nc1nc(F)cs1 + nitric acid, O[N+](=O)[O-] → Nc1nc(F)c([N+](=O)[O-])s1 + water, O	nitration of the aromatic ring with nitric acid	-23.3
Nc1nc(O)cs1 + chlorine, ClCl → Nc1nc(O)c(Cl)s1 + hydrogen chloride, Cl	chlorination of the aromatic ring	-23.4
Nc1nc(O)cs1 + nitric acid, O[N+](=O)[O-] → Nc1nc(O)c([N+](=O)[O-])s1 + water, O	nitration of the aromatic ring with nitric acid	-32.4
Nc1nc(S)cs1 + nitric acid, O[N+](=O)[O-] → Nc1nc(S)c([N+](=O)[O-])s1 + water, O	nitration of the aromatic ring with nitric acid	-28.9
Nc1nc(S)cs1 + chlorine, ClCl → Nc1nc(S)c(Cl)s1 + hydrogen chloride, Cl	chlorination of the aromatic ring	-25.1